# Reaction energies (computed, isolated molecules, 298.15 K, from a machine-learned potential, ±3 kJ/mol)

reaction: type, reaction enthalpy (kJ/mol), ΔG (kJ/mol)
N#CC1CN(C(N)=O)CCO1 + chlorine (ClCl) = N#CC1CN(C(N)=O)C(Cl)CO1 + hydrogen chloride (Cl): chlorination of a saturated carbon, -134, -131
N#CC1CN(C(N)=O)CCO1 + water (O) = ammonia (N) + N#CC1CN(C(=O)O)CCO1: hydrolysis of the C(=O)-N bond, -5, -5
N#CC1CN(C(N)=O)CCO1 + methane (C) = hydrogen cyanide (C#N) + CC1CN(C(N)=O)CCO1: exchange of groups with methane, 14, 12
N#CC1CN(C(N)=O)CCO1 + water (O) = NC(=O)C1CN(C(N)=O)CCO1: addition of water to the C≡N bond, -104, -52
N#CC1CN(C(N)=O)CCO1 + chlorine (ClCl) = N#CC1OCCN(C(N)=O)C1Cl + hydrogen chloride (Cl): chlorination of a saturated carbon, -128, -125
N#CC1CN(CO)CCO1 = N#CC1CN(C=O)CCO1 + hydrogen ([H][H]): loss of hydrogen from the alcohol, 15, -22
N#CC1CN(CO)CCO1 + chlorine (ClCl) = N#CC1OCCN(CO)C1Cl + hydrogen chloride (Cl): chlorination of a saturated carbon, -123, -121
N#CC1CN(CO)CCO1 + methane (C) = hydrogen cyanide (C#N) + CC1CN(CO)CCO1: exchange of groups with methane, 15, 14
N#CC1CN(CO)CCO1 + water (O) = NC(=O)C1CN(CO)CCO1: addition of water to the C≡N bond, -96, -49
N#CC1CN(CO)CCO1 + chlorine (ClCl) = N#CC1(Cl)CN(CO)CCO1 + hydrogen chloride (Cl): chlorination of a saturated carbon, -114, -111
N#CC1CN(Cl)CCO1 + methane (C) = hydrogen cyanide (C#N) + CC1CN(Cl)CCO1: exchange of groups with methane, 3, 1
N#CC1CN(Cl)CCO1 + water (O) = NC(=O)C1CN(Cl)CCO1: addition of water to the C≡N bond, -105, -58
N#CC1CN(Cl)CCO1 + chlorine (ClCl) = N#CC1CN(Cl)C(Cl)CO1 + hydrogen chloride (Cl): chlorination of a saturated carbon, -133, -130
N#CC1CN(Cl)CCO1 + chlorine (ClCl) = N#CC1(Cl)CN(Cl)CCO1 + hydrogen chloride (Cl): chlorination of a saturated carbon, -117, -114
N#CC1CN(N)CCO1 + chlorine (ClCl) = N#CC1CN(N)C(Cl)CO1 + hydrogen chloride (Cl): chlorination of a saturated carbon, -127, -124
N#CC1CN(N)CCO1 + methane (C) = hydrogen cyanide (C#N) + CC1CN(N)CCO1: exchange of groups with methane, 14, 12
N#CC1CN(N)CCO1 + chlorine (ClCl) = N#CC1(Cl)CN(N)CCO1 + hydrogen chloride (Cl): chlorination of a saturated carbon, -114, -111
N#CC1CN(N)CCO1 + water (O) = NC(=O)C1CN(N)CCO1: addition of water to the C≡N bond, -98, -50
N#CC1CN(c2ccccc2)CCO1 + chlorine (ClCl) = N#CC1CN(c2ccccc2)C(Cl)CO1 + hydrogen chloride (Cl): chlorination of a saturated carbon, -136, -134
N#CC1CN(c2ccccc2)CCO1 + water (O) = NC(=O)C1CN(c2ccccc2)CCO1: addition of water to the C≡N bond, -99, -51
N#CC1CN(c2ccccc2)CCO1 + chlorine (ClCl) = N#CC1CN(c2ccccc2Cl)CCO1 + hydrogen chloride (Cl): chlorination of the aromatic ring, -119, -116
N#CC1CN(c2ccccc2)CCO1 + methane (C) = hydrogen cyanide (C#N) + CC1CN(c2ccccc2)CCO1: exchange of groups with methane, 12, 11
N#CC1CN(c2ccccc2)CCO1 + nitric acid (O[N+](=O)[O-]) = N#CC1CN(c2ccc([N+](=O)[O-])cc2)CCO1 + water (O): nitration of the aromatic ring with nitric acid, -133, -126
N#CC1CN(c2ccccc2)CCO1 + chlorine (ClCl) = N#CC1CN(c2ccccc2)CC(Cl)O1 + hydrogen chloride (Cl): chlorination of a saturated carbon, -132, -130
N#CC1CN(c2ccccc2)CCO1 + nitric acid (O[N+](=O)[O-]) = N#CC1CN(c2cccc([N+](=O)[O-])c2)CCO1 + water (O): nitration of the aromatic ring with nitric acid, -129, -122
N#CC1CN(c2ccccc2)CCO1 + chlorine (ClCl) = N#CC1CN(c2ccc(Cl)cc2)CCO1 + hydrogen chloride (Cl): chlorination of the aromatic ring, -124, -121
N#CN1CCOC(C(N)=O)C1 + chlorine (ClCl) = N#CN1CCOC(C(N)=O)C1Cl + hydrogen chloride (Cl): chlorination of a saturated carbon, -117, -114
N#CN1CCOC(C(N)=O)C1 + water (O) = NC(=O)C1CN(C(N)=O)CCO1: addition of water to the C≡N bond, -135, -82
N#CN1CCOC(C(N)=O)C1 + methane (C) = CC1CN(C#N)CCO1 + formamide (NC=O): exchange of groups with methane, 29, 19
N#CN1CCOC(C(N)=O)C1 + water (O) = ammonia (N) + N#CN1CCOC(C(=O)O)C1: hydrolysis of the C(=O)-N bond, 22, 23
N#CN1CCOC(C(N)=O)C1 + chlorine (ClCl) = N#CN1CCOC(Cl)(C(N)=O)C1 + hydrogen chloride (Cl): chlorination of a saturated carbon, -123, -120
N#CN1CCOC(CN)C1 + chlorine (ClCl) = N#CN1CCOC(C(N)Cl)C1 + hydrogen chloride (Cl): chlorination of a saturated carbon, -141, -138
N#CN1CCOC(CN)C1 + chlorine (ClCl) = N#CN1CCOC(Cl)(CN)C1 + hydrogen chloride (Cl): chlorination of a saturated carbon, -140, -136
N#CN1CCOC(CN)C1 + methane (C) = CC1CN(C#N)CCO1 + methylamine (CN): exchange of groups with methane, 19, 10
N#CN1CCOC(CN)C1 + water (O) = NCC1CN(C(N)=O)CCO1: addition of water to the C≡N bond, -124, -76
N#CN1CCOC(O)C1 = N#CN1C=COCC1 + water (O): loss of water, 53, 4
N#CN1CCOC(O)C1 = N#CN1CCOC(=O)C1 + hydrogen ([H][H]): loss of hydrogen from the alcohol, 45, 6
N#CN1CCOC(O)C1 + chlorine (ClCl) = N#CN1CCOC(O)(Cl)C1 + hydrogen chloride (Cl): chlorination of a saturated carbon, -142, -139
N#CN1CCOC(O)C1 + water (O) = NC(=O)N1CCOC(O)C1: addition of water to the C≡N bond, -133, -80
N#CN1CCOC(O)C1 + chlorine (ClCl) = N#CN1CC(O)OCC1Cl + hydrogen chloride (Cl): chlorination of a saturated carbon, -119, -118